Proton affinities, computed (isolated molecules, 298.15 K, ±0.5 kcal/mol)

**NN1CCN(C(=O)O)CC1**

| ion formed | atom | proton affinity (kcal/mol) |
| --- | --- | --- |
| N[NH+]1CCN(C(=O)O)CC1 | N | 218.6 |
| [NH3+]N1CCN(C(=O)O)CC1 | N | 211.1 |
| NN1CCN(C(O)=[OH+])CC1 | O | 206.6 |

**NN1CCN(C=O)CC1**

| ion formed | atom | proton affinity (kcal/mol) |
| --- | --- | --- |
| N[NH+]1CCN(C=O)CC1 | N | 216.2 |
| NN1CCN(C=[OH+])CC1 | O | 213.6 |
| [NH3+]N1CCN(C=O)CC1 | N | 210.2 |